## Vibrations of O=C(O)CNS(=O)(=O)c1cccc(Br)c1, C8H8BrNO4S (computed, isolated molecules, harmonic)

Frequencies (harmonic, cm-1): 20, 34, 59, 68, 111, 120, 173, 219, 232, 244, 298, 324, 339, 368, 430, 440, 483, 506, 534, 569, 589, 620, 648, 661, 679, 694, 786, 802, 850, 896, 916, 938, 1003, 1012, 1031, 1093, 1108, 1134, 1145, 1182, 1186, 1209, 1249, 1292, 1324, 1329, 1396, 1421, 1441, 1473, 1486, 1498, 1617, 1626, 1822, 3068, 3135, 3199, 3213, 3214, 3220, 3551, 3767
Zero-point energy: 425.2 kJ/mol
Entropy at 298.15 K (vibrations below 60 cm^-1 counted as 60): 508.0 J/(mol K)
Rotational constants (GHz): 0.614, 0.279, 0.247